## Reaction energies, calculated (isolated molecules, 298.15 K, machine-learned potential, ±3 kJ/mol)

reaction,ΔH (kJ/mol)
CC(C)(C)c1[nH]c(F)cc1[N+](=O)[O-] + O → CC(C)(C)c1ccc(F)[nH]1 + O[N+](=O)[O-],120